Reaction thermochemistry, calculated (isolated molecules, 298.15 K, from a machine-learned potential, ±3 kJ/mol)

reaction: ΔH (kJ/mol)
- CSCS(=O)(=O)NCS(C)(=O)=O + chlorine, ClCl = CSC(Cl)S(=O)(=O)NCS(C)(=O)=O + hydrogen chloride, Cl: -96
- CSCS(=O)(=O)NCS(C)(=O)=O + chlorine, ClCl = CSCS(=O)(=O)NCS(=O)(=O)CCl + hydrogen chloride, Cl: -89
- CSCS(=O)(=O)NCS(C)(=O)=O + hydrogen peroxide, OO = CS(=O)CS(=O)(=O)NCS(C)(=O)=O + water, O: -208
- CSCS(=O)(=O)NCc1ccccc1 + chlorine, ClCl = CSCS(=O)(=O)NCc1ccccc1Cl + hydrogen chloride, Cl: -122
- CSCS(=O)(=O)NCc1ccccc1 + hydrogen peroxide, OO = CS(=O)CS(=O)(=O)NCc1ccccc1 + water, O: -224
- CSCS(=O)(=O)NCc1ccccc1 + nitric acid, O[N+](=O)[O-] = CSCS(=O)(=O)NCc1ccc([N+](=O)[O-])cc1 + water, O: -125
- CSCS(=O)(=O)NCc1ccccc1 + chlorine, ClCl = CSC(Cl)S(=O)(=O)NCc1ccccc1 + hydrogen chloride, Cl: -106
- N#CCNS(=O)(=O)CC#N + chlorine, ClCl = N#CCS(=O)(=O)NC(Cl)C#N + hydrogen chloride, Cl: -99
- N#CCNS(=O)(=O)CC#N + water, O = N#CCS(=O)(=O)NCC(N)=O: -103
- N#CCNS(=O)(=O)CC#N + chlorine, ClCl = N#CCNS(=O)(=O)C(Cl)C#N + hydrogen chloride, Cl: -77
- N#CCNS(=O)(=O)CC#N + methane, C = acetonitrile, CC#N + CNS(=O)(=O)CC#N: -10
- N#CCNS(=O)(=O)CC(F)(F)F + chlorine, ClCl = N#CCNS(=O)(=O)C(Cl)C(F)(F)F + hydrogen chloride, Cl: -81
- N#CCNS(=O)(=O)CC(F)(F)F + water, O = NC(=O)CNS(=O)(=O)CC(F)(F)F: -94
- N#CCNS(=O)(=O)CC(F)(F)F + methane, C = hydrogen cyanide, C#N + CCNS(=O)(=O)CC(F)(F)F: 17
- N#CCNS(=O)(=O)CC(F)(F)F + methane, C = acetonitrile, CC#N + CNS(=O)(=O)CC(F)(F)F: -5